Calculated deprotonation enthalpy by substituent (isolated molecules, 298.15 K, from a machine-learned potential, ±0.5 kcal/mol):

{"substituent": "nitro", "molecule": "CC(=O)OC(C)[N+](=O)[O-]", "product": "CC(=O)O[C-](C)[N+](=O)[O-]", "deprotonation_enthalpy_kcal_per_mol": 352.1}
{"substituent": "formyl", "molecule": "CC(=O)OC(C)C=O", "product": "CC(=O)O[C-](C)C=O", "deprotonation_enthalpy_kcal_per_mol": 355.7}
{"substituent": "methylsulfonyl", "molecule": "CC(=O)OC(C)S(C)(=O)=O", "product": "CC(=O)O[C-](C)S(C)(=O)=O", "deprotonation_enthalpy_kcal_per_mol": 362.4}
{"substituent": "carboxy", "molecule": "CC(=O)OC(C)C(=O)O", "product": "CC(=O)O[C-](C)C(=O)O", "deprotonation_enthalpy_kcal_per_mol": 362.6}
{"substituent": "methoxycarbonyl", "molecule": "COC(=O)C(C)OC(C)=O", "product": "COC(=O)[C-](C)OC(C)=O", "deprotonation_enthalpy_kcal_per_mol": 366.2}
{"substituent": "cyano", "molecule": "CC(=O)OC(C)C#N", "product": "CC(=O)O[C-](C)C#N", "deprotonation_enthalpy_kcal_per_mol": 366.9}
{"substituent": "carbamoyl", "molecule": "CC(=O)OC(C)C(N)=O", "product": "CC(=O)O[C-](C)C(N)=O", "deprotonation_enthalpy_kcal_per_mol": 368.5}